## Bond strengths (computed, gas phase, 298.15 K, ±2 kJ/mol)

### CC1C2C1C2P(C)C

bond: radicals formed, bond dissociation enthalpy (kJ/mol)
- C-P: CC1C2[CH]C12 + C[P]C, 309.7
- C-P: C[P]C1C2C(C)C12 + methyl radical ([CH3]), 311.8
- C-C: methyl radical ([CH3]) + CP(C)C1C2[CH]C21, 383.8
- C-H: CC1C2[C](P(C)C)C12 + hydrogen atom ([H]), 397.7
- C-H: [CH2]P(C)C1C2C(C)C21 + hydrogen atom ([H]), 409.2
- C-H: [CH2]C1C2C1C2P(C)C + hydrogen atom ([H]), 413.3
- C-H: C[C]1C2C1C2P(C)C + hydrogen atom ([H]), 416.8
- C-H: CC1[C]2C1C2P(C)C + hydrogen atom ([H]), 473.8

### C=CCC1CCC=CC1[N+](=O)[O-]

- C-N: C=CCC1[CH]C=CCC1 + O=[N+][O-], 196.4
- C-C: allyl radical ([CH2]C=C) + O=[N+]([O-])C1[CH]CCC=C1, 312.5
- C-H: C=CCC1CCC=C[C]1[N+](=O)[O-] + hydrogen atom ([H]), 337.8
- C-H: C=CCC1C[CH]C=CC1[N+](=O)[O-] + hydrogen atom ([H]), 352.4
- C-H: C=C[CH]C1CCC=CC1[N+](=O)[O-] + hydrogen atom ([H]), 360.4
- C-H: C=CC[C]1CCC=CC1[N+](=O)[O-] + hydrogen atom ([H]), 402.1
- C-H: C=CCC1[CH]CC=CC1[N+](=O)[O-] + hydrogen atom ([H]), 414.1
- C-C: vinyl radical ([CH]=C) + [CH2]C1CCC=CC1[N+](=O)[O-], 422.5
- C-H: C=[C]CC1CCC=CC1[N+](=O)[O-] + hydrogen atom ([H]), 450.0
- C-H: C=CCC1CC[C]=CC1[N+](=O)[O-] + hydrogen atom ([H]), 459.7
- C-H: [CH]=CCC1CCC=CC1[N+](=O)[O-] + hydrogen atom ([H]), 465.4
- C-H: C=CCC1CCC=[C]C1[N+](=O)[O-] + hydrogen atom ([H]), 466.6

### C#Cc1cc(=O)[nH]c(=O)[nH]1

- N-H: C#CC1=CC(=O)NC(=O)[N]1 + hydrogen atom ([H]), 428.5
- C-H: C#Cc1[c]c(=O)[nH]c(=O)[nH]1 + hydrogen atom ([H]), 504.0
- N-H: C#CC1=CC(=O)[N]C(=O)N1 + hydrogen atom ([H]), 511.6
- C-H: [C]#Cc1cc(=O)[nH]c(=O)[nH]1 + hydrogen atom ([H]), 555.0
- C-C: [C]#C + O=c1c[c][nH]c(=O)[nH]1, 580.4

### CN(CNO)c1cc(C(=O)Nc2nccnn2)ncc1O

- N-O: CN(C[NH])c1cc(C(=O)Nc2nccnn2)ncc1O + hydroxyl radical ([OH]), 273.7
- C-N: [CH2]N(C)c1cc(C(=O)Nc2nccnn2)ncc1O + [NH]O, 278.3
- C-N: C[N]c1cc(C(=O)Nc2nccnn2)ncc1O + [CH2]NO, 287.5
- C-N: methyl radical ([CH3]) + O=C(Nc1nccnn1)c1cc([N]CNO)c(O)cn1, 300.5
- O-H: CN(CN[O])c1cc(C(=O)Nc2nccnn2)ncc1O + hydrogen atom ([H]), 333.6
- O-H: CN(CNO)c1cc(C(=O)Nc2nccnn2)ncc1[O] + hydrogen atom ([H]), 353.1
- N-H: CN(C[N]O)c1cc(C(=O)Nc2nccnn2)ncc1O + hydrogen atom ([H]), 358.9
- C-H: CN([CH]NO)c1cc(C(=O)Nc2nccnn2)ncc1O + hydrogen atom ([H]), 380.7
- C-H: [CH2]N(CNO)c1cc(C(=O)Nc2nccnn2)ncc1O + hydrogen atom ([H]), 389.6
- C-N: CN(CNO)c1cc([C]=O)ncc1O + [NH]c1nccnn1, 399.4
- C-N: C[N]CNO + O=C(Nc1nccnn1)c1c[c]c(O)cn1, 425.4
- C-C: CN(CNO)c1c[c]ncc1O + O=[C]Nc1nccnn1, 425.7
- C-H: CN(CNO)c1cc(C(=O)Nc2n[c]cnn2)ncc1O + hydrogen atom ([H]), 437.8
- N-H: CN(CNO)c1cc(C(=O)[N]c2nccnn2)ncc1O + hydrogen atom ([H]), 455.2
- C-H: CN(CNO)c1cc(C(=O)Nc2nccnn2)n[c]c1O + hydrogen atom ([H]), 459.0
- C-H: CN(CNO)c1cc(C(=O)Nc2nc[c]nn2)ncc1O + hydrogen atom ([H]), 460.9
- C-O: CN(CNO)c1[c]cnc(C(=O)Nc2nccnn2)c1 + hydroxyl radical ([OH]), 468.2
- C-H: CN(CNO)c1[c]c(C(=O)Nc2nccnn2)ncc1O + hydrogen atom ([H]), 478.2
- C-N: CN(CNO)c1cc(C([NH])=O)ncc1O + [c]1nccnn1, 481.0

### COc1cccc(OCOC(C)=O)c1

- C-O: methyl radical ([CH3]) + CC(=O)OCOc1cccc([O])c1, 269.9
- C-O: COc1cccc([O])c1 + [CH2]OC(C)=O, 283.9
- C-O: [CH2]Oc1cccc(OC)c1 + CC([O])=O, 374.6
- C-C: COc1cccc(OCO[C]=O)c1 + methyl radical ([CH3]), 394.6
- C-O: COc1cccc(OC[O])c1 + acetyl radical (C[C]=O), 406.5
- C-H: [CH2]Oc1cccc(OCOC(C)=O)c1 + hydrogen atom ([H]), 409.5
- C-H: [CH2]C(=O)OCOc1cccc(OC)c1 + hydrogen atom ([H]), 413.3
- C-H: COc1cccc(O[CH]OC(C)=O)c1 + hydrogen atom ([H]), 415.1
- C-O: COc1c[c]ccc1 + CC(=O)OC[O], 417.4
- C-O: methoxy radical (C[O]) + CC(=O)OCOc1c[c]ccc1, 426.7
- C-H: COc1c[c]cc(OCOC(C)=O)c1 + hydrogen atom ([H]), 471.0
- C-H: COc1[c]c(OCOC(C)=O)ccc1 + hydrogen atom ([H]), 472.9
- C-H: COc1cc[c]c(OCOC(C)=O)c1 + hydrogen atom ([H]), 477.1
- C-H: COc1[c]ccc(OCOC(C)=O)c1 + hydrogen atom ([H]), 479.4

### NCN1CCN(c2ccccc2)CC1

- C-N: [CH2]N + c1ccc(N2CC[N]CC2)cc1, 323.6
- C-N: amino radical ([NH2]) + [CH2]N1CCN(c2ccccc2)CC1, 338.6
- C-H: NCN1[CH]CN(c2ccccc2)CC1 + hydrogen atom ([H]), 388.1
- C-H: NCN1C[CH]N(c2ccccc2)CC1 + hydrogen atom ([H]), 390.6
- C-H: N[CH]N1CCN(c2ccccc2)CC1 + hydrogen atom ([H]), 394.6
- C-N: NCN1CC[N]CC1 + phenyl radical ([c]1ccccc1), 401.6
- N-H: [NH]CN1CCN(c2ccccc2)CC1 + hydrogen atom ([H]), 423.8
- C-H: NCN1CCN(c2[c]cccc2)CC1 + hydrogen atom ([H]), 465.6
- C-H: NCN1CCN(c2c[c]ccc2)CC1 + hydrogen atom ([H]), 469.8
- C-H: NCN1CCN(c2cc[c]cc2)CC1 + hydrogen atom ([H]), 474.9